# Isomers, calculated (isolated molecules, 298.15 K, ±0.3 kcal/mol)

## C12H20BFN4O5S

| isomer | relative enthalpy (kcal/mol) |
| --- | --- |
| OB(O)[C@H]1C[C@H]2[C@](F)(CCNCC[C@@]2(O)[C@@H](O)c2nnon2)CS1 | 0.0 |
| OB(O)[C@H]1C[C@H]2[C@](F)(CCNCC[C@@]2(O)[C@H](O)c2nnon2)CS1 | 3.2 |
| OB(O)[C@H]1C[C@H]2[C@](F)(CCNCC[C@]2(O)[C@H](O)c2nnon2)CS1 | 6.5 |
| OB(O)[C@H]1C[C@@H]2[C@](F)(CCNCC[C@]2(O)[C@@H](O)c2nnon2)CS1 | 7.7 |

## C6H9NO4

| isomer | relative enthalpy (kcal/mol) |
| --- | --- |
| COC(=O)[C@H]1C(=O)N[C@@H]1OC | 0.0 |
| COC(=O)[C@H]1C(=O)N[C@H]1OC | 1.8 |